# Conformers, calculated (gas phase, atoms numbered as in the SMILES, hydrogens last, ±0.1 kcal/mol)

## c1cc2c(cn1)CCC[C@H]2CCC[C@H]1CC[C@@H]2CCC[C@H]2NC1

conformer: shape | ΔE (kcal/mol)
1: C9-C10-C11-C12 -63°; C10-C11-C12-C13 -175°; C11-C12-C13-C14 -174°; C12-C13-C14-C15 176° | 0.00
2: C9-C10-C11-C12 -68°; C10-C11-C12-C13 -179°; C11-C12-C13-C14 71°; C12-C13-C14-C15 73° | 0.23
3: C9-C10-C11-C12 -55°; C10-C11-C12-C13 -62°; C11-C12-C13-C14 -176°; C12-C13-C14-C15 164° | 1.45
4: C9-C10-C11-C12 73°; C10-C11-C12-C13 -176°; C11-C12-C13-C14 64°; C12-C13-C14-C15 54° | 1.81
5: C9-C10-C11-C12 -59°; C10-C11-C12-C13 -180°; C11-C12-C13-C14 61°; C12-C13-C14-C15 55° | 1.97

## c1cc2c(cn1)CCC[C@H]2CCC[C@H]1CC[C@@H]2CCC[C@@H]2NC1

1: C9-C10-C11-C12 71°; C10-C11-C12-C13 178°; C11-C12-C13-C14 -178°; C12-C13-C14-C15 -63° | 0.00
2: C9-C10-C11-C12 -167°; C10-C11-C12-C13 178°; C11-C12-C13-C14 58°; C12-C13-C14-C15 53° | 1.21
3: C9-C10-C11-C12 -65°; C10-C11-C12-C13 -178°; C11-C12-C13-C14 -180°; C12-C13-C14-C15 -60° | 1.48
4: C9-C10-C11-C12 83°; C10-C11-C12-C13 -64°; C11-C12-C13-C14 -56°; C12-C13-C14-C15 172° | 1.81
5: C9-C10-C11-C12 -160°; C10-C11-C12-C13 -176°; C11-C12-C13-C14 175°; C12-C13-C14-C15 62° | 1.91

## c1cc2c(cn1)CCC[C@H]2CCC[C@@H]1CC[C@H]2CCC[C@H]2NC1

1: C9-C10-C11-C12 -55°; C10-C11-C12-C13 -58°; C11-C12-C13-C14 -178°; C12-C13-C14-C15 -72° | 0.00
2: C9-C10-C11-C12 -174°; C10-C11-C12-C13 63°; C11-C12-C13-C14 -175°; C12-C13-C14-C15 -67° | 0.64
3: C9-C10-C11-C12 -167°; C10-C11-C12-C13 58°; C11-C12-C13-C14 50°; C12-C13-C14-C15 -176° | 0.80
4: C9-C10-C11-C12 -53°; C10-C11-C12-C13 -60°; C11-C12-C13-C14 -174°; C12-C13-C14-C15 64° | 1.07
5: C9-C10-C11-C12 -55°; C10-C11-C12-C13 -56°; C11-C12-C13-C14 -176°; C12-C13-C14-C15 -164° | 1.58

## c1cc2c(cn1)CCCCCC2

conformer: shape; ΔE (kcal/mol)
1: differs in other angles; 0.00
2: differs in other angles; 5.56
3: differs in other angles; 5.59
4: differs in other angles; 6.99

## c1cc2c(cn1)CCCCCN2

1: differs in other angles; 0.00
2: differs in other angles; 0.19
3: differs in other angles; 2.66

## c1cc2c(cn1)CCNCO2

1: differs in other angles; 0.00
2: differs in other angles; 1.72
3: differs in other angles; 3.35
4: differs in other angles; 6.30